# Bonds broken and formed (calculated, gas phase, 298.15 K, bond dissociation enthalpies in kcal/mol, from a machine-learned potential, ±0.5 kcal/mol)

CS(=O)C=C=CCF + N (ammonia) -> CS(N)=O + C=C=CCF; broken S-C in CS(=O)C=C=CCF 41.7, N-H in N (ammonia) 107.2; formed S-N in CS(N)=O 59.2, C-H in C=C=CCF 90.6; ΔH 148.9 - 149.8 = -0.9 kcal/mol

CSC=C=CO + S (hydrogen sulfide) -> CSC=C=CS + O (water); broken C-O in CSC=C=CO 81.4, S-H in S (hydrogen sulfide) 90.9; formed C-S in CSC=C=CS 60.7, O-H in O (water) 118.6; ΔH 172.3 - 179.3 = -7.0 kcal/mol